Calculated vibrations (isolated molecules, harmonic)

**C=C[C@H]1C(=O)NC(=O)[C@@H]1C#N, C7H6N2O2**

Harmonic vibrations (cm^-1): 43, 101, 121, 134, 167, 199, 299, 380, 425, 469, 489, 532, 600, 631, 641, 664, 672, 747, 906, 918, 950, 987, 1022, 1029, 1064, 1163, 1195, 1215, 1257, 1314, 1322, 1343, 1378, 1380, 1464, 1695, 1818, 1860, 2304, 3030, 3061, 3152, 3183, 3246, 3620
Zero-point energy: 3.359 eV
Entropy at 298.15 K (vibrations below 60 cm^-1 counted as 60): 410.3 J/(mol K)
Rotational constants (GHz): 1.327, 1.157, 0.696

**C=C[C@H]1C(=O)NC(=O)[C@@H]1CC#N, C8H8N2O2**

Harmonic vibrations (cm^-1): 42, 64, 97, 118, 139, 173, 238, 251, 336, 360, 429, 462, 524, 591, 608, 623, 635, 663, 692, 762, 830, 877, 929, 941, 975, 1007, 1031, 1045, 1089, 1169, 1200, 1225, 1254, 1274, 1319, 1336, 1351, 1364, 1377, 1401, 1461, 1472, 1696, 1808, 1851, 2299, 3009, 3063, 3075, 3125, 3151, 3178, 3242, 3622
Zero-point energy: 4.144 eV
Entropy at 298.15 K (vibrations below 60 cm^-1 counted as 60): 437.4 J/(mol K)
Rotational constants (GHz): 1.114, 0.856, 0.672

**C=C[C@H]1C(=O)NC(=O)[C@H]1COC, C8H11NO3**

Harmonic vibrations (cm^-1): 39, 56, 73, 120, 133, 152, 220, 230, 265, 290, 338, 358, 447, 514, 554, 597, 636, 638, 715, 726, 797, 818, 894, 938, 948, 1000, 1009, 1028, 1066, 1108, 1167, 1184, 1188, 1211, 1228, 1235, 1276, 1285, 1318, 1336, 1340, 1362, 1378, 1417, 1466, 1481, 1501, 1510, 1525, 1695, 1802, 1845, 2997, 3003, 3043, 3047, 3062, 3100, 3144, 3148, 3184, 3239, 3626
Zero-point energy: 5.087 eV
Entropy at 298.15 K (vibrations below 60 cm^-1 counted as 60): 453.1 J/(mol K)
Rotational constants (GHz): 1.044, 0.911, 0.653

**C=C[C@H]1C(=O)NC(=O)[C@@H]1COC, C8H11NO3**

Harmonic vibrations (cm^-1): 36, 62, 97, 105, 134, 142, 180, 224, 271, 283, 326, 407, 462, 533, 572, 606, 628, 635, 660, 705, 766, 854, 908, 937, 942, 1005, 1018, 1035, 1076, 1095, 1163, 1179, 1192, 1202, 1221, 1241, 1267, 1287, 1322, 1347, 1351, 1377, 1390, 1420, 1460, 1482, 1501, 1509, 1524, 1694, 1803, 1846, 2992, 3003, 3033, 3042, 3064, 3066, 3148, 3152, 3174, 3242, 3625
Zero-point energy: 5.085 eV
Entropy at 298.15 K (vibrations below 60 cm^-1 counted as 60): 453.9 J/(mol K)
Rotational constants (GHz): 1.134, 0.765, 0.596